Effects of one substituent, calculated (gas phase, 298.15 K, machine-learned potential, ±0.6 kcal/mol):

Bond dissociation enthalpy

substituent,molecule,product,bond dissociation enthalpy (kcal/mol)
carbamoyl,NC(=O)c1nc2ccc(Cl)cc2[nH]1,NC(=O)c1nc2ccc(Cl)[c]c2[nH]1 + [H],115.7
acetoxy,CC(=O)Oc1nc2ccc(Cl)cc2[nH]1,CC(=O)Oc1nc2ccc(Cl)[c]c2[nH]1 + [H],115.5
methoxycarbonyl,COC(=O)c1nc2ccc(Cl)cc2[nH]1,COC(=O)c1nc2ccc(Cl)[c]c2[nH]1 + [H],115.6
methyl,Cc1nc2ccc(Cl)cc2[nH]1,Cc1nc2ccc(Cl)[c]c2[nH]1 + [H],115.1
methoxy,COc1nc2ccc(Cl)cc2[nH]1,COc1nc2ccc(Cl)[c]c2[nH]1 + [H],115.3
tert-butyl,CC(C)(C)c1nc2ccc(Cl)cc2[nH]1,CC(C)(C)c1nc2ccc(Cl)[c]c2[nH]1 + [H],115.0
ethyl,CCc1nc2ccc(Cl)cc2[nH]1,CCc1nc2ccc(Cl)[c]c2[nH]1 + [H],115.0
hydroxymethyl,OCc1nc2ccc(Cl)cc2[nH]1,OCc1nc2ccc(Cl)[c]c2[nH]1 + [H],115.1
methylsulfonyl,CS(=O)(=O)c1nc2ccc(Cl)cc2[nH]1,CS(=O)(=O)c1nc2ccc(Cl)[c]c2[nH]1 + [H],115.8
nitro,O=[N+]([O-])c1nc2ccc(Cl)cc2[nH]1,O=[N+]([O-])c1nc2ccc(Cl)[c]c2[nH]1 + [H],116.1
bromo,Clc1ccc2nc(Br)[nH]c2c1,Clc1[c]c2[nH]c(Br)nc2cc1 + [H],115.6
H,Clc1ccc2nc[nH]c2c1,Clc1[c]c2[nH]cnc2cc1 + [H],115.1
hydroxy,Oc1nc2ccc(Cl)cc2[nH]1,Oc1nc2ccc(Cl)[c]c2[nH]1 + [H],115.4
cyano,N#Cc1nc2ccc(Cl)cc2[nH]1,N#Cc1nc2ccc(Cl)[c]c2[nH]1 + [H],115.8
chloro,Clc1ccc2nc(Cl)[nH]c2c1,Clc1[c]c2[nH]c(Cl)nc2cc1 + [H],115.6
phenyl,Clc1ccc2nc(-c3ccccc3)[nH]c2c1,Clc1[c]c2[nH]c(-c3ccccc3)nc2cc1 + [H],115.2
isopropyl,CC(C)c1nc2ccc(Cl)cc2[nH]1,CC(C)c1nc2ccc(Cl)[c]c2[nH]1 + [H],115.0
acetamido,CC(=O)Nc1nc2ccc(Cl)cc2[nH]1,CC(=O)Nc1nc2ccc(Cl)[c]c2[nH]1 + [H],115.5
aminomethyl,NCc1nc2ccc(Cl)cc2[nH]1,NCc1nc2ccc(Cl)[c]c2[nH]1 + [H],115.1
amino,Nc1nc2ccc(Cl)cc2[nH]1,Nc1nc2ccc(Cl)[c]c2[nH]1 + [H],115.1
methylthio,CSc1nc2ccc(Cl)cc2[nH]1,CSc1nc2ccc(Cl)[c]c2[nH]1 + [H],115.3
benzyl,Clc1ccc2nc(Cc3ccccc3)[nH]c2c1,Clc1[c]c2[nH]c(Cc3ccccc3)nc2cc1 + [H],115.1
formyl,O=Cc1nc2ccc(Cl)cc2[nH]1,O=Cc1nc2ccc(Cl)[c]c2[nH]1 + [H],115.7
cyclopropyl,Clc1ccc2nc(C3CC3)[nH]c2c1,Clc1[c]c2[nH]c(C3CC3)nc2cc1 + [H],115.0
dimethylamino,CN(C)c1nc2ccc(Cl)cc2[nH]1,CN(C)c1nc2ccc(Cl)[c]c2[nH]1 + [H],115.0
acetyl,CC(=O)c1nc2ccc(Cl)cc2[nH]1,CC(=O)c1nc2ccc(Cl)[c]c2[nH]1 + [H],115.6
vinyl,C=Cc1nc2ccc(Cl)cc2[nH]1,C=Cc1nc2ccc(Cl)[c]c2[nH]1 + [H],115.2
ethynyl,C#Cc1nc2ccc(Cl)cc2[nH]1,C#Cc1nc2ccc(Cl)[c]c2[nH]1 + [H],115.4
mercapto,Sc1nc2ccc(Cl)cc2[nH]1,Sc1nc2ccc(Cl)[c]c2[nH]1 + [H],115.4
carboxy,O=C(O)c1nc2ccc(Cl)cc2[nH]1,O=C(O)c1nc2ccc(Cl)[c]c2[nH]1 + [H],115.9
trifluoromethyl,FC(F)(F)c1nc2ccc(Cl)cc2[nH]1,FC(F)(F)c1nc2ccc(Cl)[c]c2[nH]1 + [H],115.7
fluoro,Fc1nc2ccc(Cl)cc2[nH]1,Fc1nc2ccc(Cl)[c]c2[nH]1 + [H],115.6

substituent,molecule,product,bond dissociation enthalpy (kcal/mol)
vinyl,C=CCC(OC)(OC)C(=O)OC,C=CC[C](OC)C(=O)OC + C[O],77.3
acetoxy,COC(=O)C(COC(C)=O)(OC)OC,CO[C](COC(C)=O)C(=O)OC + C[O],78.7
H,COC(=O)C(C)(OC)OC,CO[C](C)C(=O)OC + C[O],77.3
ethynyl,C#CCC(OC)(OC)C(=O)OC,C#CC[C](OC)C(=O)OC + C[O],78.7
trimethylsilyl,COC(=O)C(C[Si](C)(C)C)(OC)OC,CO[C](C[Si](C)(C)C)C(=O)OC + C[O],75.7
methylthio,COC(=O)C(CSC)(OC)OC,CO[C](CSC)C(=O)OC + C[O],77.0

Deprotonation enthalpy

substituent,molecule,product,deprotonation enthalpy (kcal/mol)
cyano,N#CCOC(=O)Cc1ccccc1,N#C[CH-]OC(=O)Cc1ccccc1,362.1
carbamoyl,NC(=O)COC(=O)Cc1ccccc1,NC(=O)[CH-]OC(=O)Cc1ccccc1,369.4
carboxy,O=C(O)COC(=O)Cc1ccccc1,O=C(O)[CH-]OC(=O)Cc1ccccc1,361.3
methoxycarbonyl,COC(=O)COC(=O)Cc1ccccc1,COC(=O)[CH-]OC(=O)Cc1ccccc1,365.8
acetyl,CC(=O)COC(=O)Cc1ccccc1,CC(=O)[CH-]OC(=O)Cc1ccccc1,357.3
nitro,O=C(Cc1ccccc1)OC[N+](=O)[O-],O=C(Cc1ccccc1)O[CH-][N+](=O)[O-],346.6
formyl,O=CCOC(=O)Cc1ccccc1,O=C[CH-]OC(=O)Cc1ccccc1,353.4
methylsulfonyl,CS(=O)(=O)COC(=O)Cc1ccccc1,CS(=O)(=O)[CH-]OC(=O)Cc1ccccc1,361.2